## Bonds broken and formed (computed, gas phase, 298.15 K, bond dissociation enthalpies in kJ/mol, ±3 kJ/mol)

COCOC(=O)c1cccc(C(F)(F)F)c1 + ammonia, N → NC(=O)c1cccc(C(F)(F)F)c1 + COCO; broken C-O in COCOC(=O)c1cccc(C(F)(F)F)c1 409.1, N-H in ammonia, N 448.6; formed C-N in NC(=O)c1cccc(C(F)(F)F)c1 413.6, O-H in COCO 439.5; ΔH 857.7 - 853.1 = 4.6 kJ/mol

CC(=O)Nc1csc(C(C)=O)n1 + bromine, BrBr → CC(=O)Br + CC(=O)Nc1csc(Br)n1; broken C-C in CC(=O)Nc1csc(C(C)=O)n1 414.3, Br-Br in bromine, BrBr 192.5; formed C-Br in CC(=O)Br 290.0, C-Br in CC(=O)Nc1csc(Br)n1 331.1; ΔH 606.8 - 621.1 = -14.3 kJ/mol